## Enthalpies of homolysis, computed (isolated molecules, 298.15 K, some bonds left out, ±2 kJ/mol)

### C=CC(Cl)OC=C[SiH3]

bond	radicals formed	enthalpy of homolysis (kJ/mol)
C-O	C=C[CH]Cl + [O]C=C[SiH3]	215.9
C-Cl	C=C[CH]OC=C[SiH3] + [Cl]	287.3
C-H	C=C[C](Cl)OC=C[SiH3] + [H]	356.0
Si-H	C=CC(Cl)OC=C[SiH2] + [H]	379.6
C-C	[CH]=C + [SiH3]C=CO[CH]Cl	415.0
C-O	C=CC([O])Cl + [CH]=C[SiH3]	418.3
C-Si	[CH]=COC(Cl)C=C + [SiH3]	426.3
C-H	C=CC(Cl)OC=[C][SiH3] + [H]	441.6
C-H	C=CC(Cl)O[C]=C[SiH3] + [H]	458.0
C-H	C=[C]C(Cl)OC=C[SiH3] + [H]	461.3
C-H	[CH]=CC(Cl)OC=C[SiH3] + [H]	467.9

### CSSCOc1ccccc1

bond	radicals formed	enthalpy of homolysis (kJ/mol)
C-S	CS[S] + [CH2]Oc1ccccc1	239.0
C-O	[CH2]SSC + [O]c1ccccc1	256.8
C-S	[CH3] + [S]SCOc1ccccc1	257.0
S-S	C[S] + [S]COc1ccccc1	273.5
C-H	CSS[CH]Oc1ccccc1 + [H]	391.4
C-H	[CH2]SSCOc1ccccc1 + [H]	402.2
C-H	CSSCOc1[c]cccc1 + [H]	468.6
C-H	CSSCOc1c[c]ccc1 + [H]	471.6
C-H	CSSCOc1cc[c]cc1 + [H]	475.8

### COC1CCCSC1

bond	radicals formed	enthalpy of homolysis (kJ/mol)
C-O	[CH3] + [O]C1CCCSC1	349.0
C-O	C[O] + [CH]1CCCSC1	359.0
C-H	COC1[CH]SCCC1 + [H]	392.3
C-H	CO[C]1CCCSC1 + [H]	393.6
C-H	COC1CC[CH]SC1 + [H]	397.5
C-H	[CH2]OC1CCCSC1 + [H]	398.8
C-H	COC1C[CH]CSC1 + [H]	410.2
C-H	COC1[CH]CCSC1 + [H]	418.8

### CC(C)(C)c1cc(C#N)c(C(N)=O)o1

bond	radicals formed	enthalpy of homolysis (kJ/mol)
C-C	[CH3] + C[C](C)c1cc(C#N)c(C(N)=O)o1	308.4
C-N	CC(C)(C)c1cc(C#N)c([C]=O)o1 + [NH2]	422.0
C-H	[CH2]C(C)(C)c1cc(C#N)c(C(N)=O)o1 + [H]	431.1
C-C	CC(C)(C)c1cc(C#N)[c]o1 + N[C]=O	456.7
C-C	C[C](C)C + N#Cc1c[c]oc1C(N)=O	470.6
N-H	CC(C)(C)c1cc(C#N)c(C([NH])=O)o1 + [H]	475.4
C-H	CC(C)(C)c1[c]c(C#N)c(C(N)=O)o1 + [H]	507.3
C-C	CC(C)(C)c1c[c]c(C(N)=O)o1 + [C]#N	585.5

### COCCN(C=O)CO

bond	radicals formed	enthalpy of homolysis (kJ/mol)
C-C	[CH2]OC + [CH2]N(C=O)CO	351.3
C-O	[CH3] + [O]CCN(C=O)CO	355.5
C-O	C[O] + [CH2]CN(C=O)CO	374.7
C-H	COCCN([CH]O)C=O + [H]	396.4
C-O	[CH2]N(C=O)CCOC + [OH]	396.5
C-H	COC[CH]N(C=O)CO + [H]	397.1
C-H	COCCN([C]=O)CO + [H]	398.9
C-H	CO[CH]CN(C=O)CO + [H]	404.6
C-N	COCC[N]CO + [CH]=O	407.4
C-H	[CH2]OCCN(C=O)CO + [H]	408.6
C-N	[CH2]COC + O=C[N]CO	411.4
C-N	COCC[N]C=O + [CH2]O	413.2
O-H	COCCN(C=O)C[O] + [H]	455.6

### C=C(Cl)C1CO1

bond	radicals formed	enthalpy of homolysis (kJ/mol)
C-Cl	C=[C]C1CO1 + [Cl]	393.6
C-H	C=C(Cl)[C]1CO1 + [H]	403.6
C-H	C=C(Cl)C1[CH]O1 + [H]	437.9
C-C	C=[C]Cl + [CH]1CO1	443.6
C-H	[CH]=C(Cl)C1CO1 + [H]	476.5

### NCCCc1cccc(F)c1

bond	radicals formed	enthalpy of homolysis (kJ/mol)
C-C	[CH2]CN + [CH2]c1cccc(F)c1	327.6
C-C	[CH2]N + [CH2]Cc1cccc(F)c1	348.2
C-N	[NH2] + [CH2]CCc1cccc(F)c1	360.7
C-H	NCC[CH]c1cccc(F)c1 + [H]	370.6
C-H	N[CH]CCc1cccc(F)c1 + [H]	385.8
N-H	[NH]CCCc1cccc(F)c1 + [H]	416.0
C-H	NC[CH]Cc1cccc(F)c1 + [H]	416.5
C-C	[CH2]CCN + Fc1c[c]ccc1	434.5
C-H	NCCCc1c[c]cc(F)c1 + [H]	471.2
C-H	NCCCc1[c]ccc(F)c1 + [H]	476.5
C-H	NCCCc1[c]c(F)ccc1 + [H]	480.6
C-H	NCCCc1cc[c]c(F)c1 + [H]	482.5
C-F	NCCCc1c[c]ccc1 + [F]	529.4

### CC(=S)[N+](=O)[O-]

bond	radicals formed	enthalpy of homolysis (kJ/mol)
C-N	C[C]=S + O=[N+][O-]	203.1
C-H	[CH2]C(=S)[N+](=O)[O-] + [H]	348.2
C-C	[CH3] + O=[N+]([O-])[C]=S	375.9